**Calculated geometry and vibrations (gas phase, Å, at the energy minimum)**

**CS[C@H]1CCCC[C@H](C(=O)[C@]23COS[C@@H]2[C@H](Cl)CC[C@@H]3S)NC1, C16H26ClNO2S3**

Vibrational wavenumbers, cm⁻¹: 20, 38, 44, 72, 90, 98, 109, 120, 140, 152, 153, 159, 183, 187, 207, 216, 222, 228, 255, 283, 294, 304, 311, 319, 341, 348, 354, 368, 382, 422, 445, 462, 478, 488, 505, 551, 556, 614, 631, 648, 682, 694, 739, 743, 748, 757, 775, 798, 801, 834, 885, 892, 898, 906, 923, 934, 961, 972, 973, 979, 997, 1005, 1011, 1033, 1046, 1066, 1072, 1090, 1104, 1115, 1122, 1128, 1144, 1147, 1162, 1190, 1193, 1213, 1222, 1224, 1239, 1258, 1275, 1283, 1288, 1298, 1311, 1315, 1319, 1341, 1348, 1351, 1354, 1357, 1362, 1367, 1372, 1382, 1388, 1392, 1397, 1402, 1408, 1478, 1481, 1483, 1485, 1490, 1494, 1495, 1500, 1501, 1510, 1519, 1741, 2722, 3002, 3011, 3019, 3022, 3022, 3027, 3041, 3044, 3046, 3048, 3052, 3064, 3073, 3086, 3094, 3097, 3101, 3101, 3115, 3123, 3136, 3137, 3143, 3163, 3537
Zero-point energy: 257.3 kcal/mol
Entropy at 298.15 K (vibrations below 60 cm^-1 counted as 60): 669.9 J/(mol K)
Rotational constants (GHz): 0.337, 0.128, 0.121

49
C16H26ClNO2S3
H 2.275 0.760 2.247
H -1.281 0.318 2.539
H -2.401 -2.450 1.989
N 1.222 -0.493 0.958
H -0.770 1.160 -5.131
C 0.427 -0.693 -1.230
C 1.031 -0.440 3.488
O 0.709 2.215 -0.306
C -0.910 -1.813 0.590
H -2.784 -0.949 1.173
H -1.717 -0.315 -5.019
H 2.547 -1.737 -2.854
C -0.284 1.731 4.744
C -0.974 0.289 -4.501
S 2.970 -0.582 -3.378
H 1.887 -1.099 3.663
C -1.972 -1.505 1.646
O 0.693 -1.788 -1.683
C -0.235 -1.310 3.524
C -0.040 -0.606 0.224
H -0.320 2.256 3.792
H -0.253 -2.621 0.917
C 0.318 -0.512 -4.307
H -0.438 -1.556 4.565
H 2.010 2.311 -1.925
Cl -2.404 -0.449 -2.267
C 1.577 1.569 -1.247
H -0.599 0.315 0.373
H 0.097 -1.479 -3.861
C -1.578 0.833 -3.205
S -0.838 2.441 -0.938
H 0.588 1.134 2.049
C -0.463 1.492 -2.425
H -1.191 1.150 4.884
H 2.351 1.088 -0.660
H 1.646 -1.404 1.070
H -2.358 1.556 -3.436
H 0.766 -0.699 -5.283
H -0.049 2.217 -3.133
C 0.734 0.581 -2.063
H -0.211 2.467 5.541
H 0.002 -2.257 3.035
C 1.285 0.307 2.171
C -1.480 -0.707 2.853
H 1.585 1.173 -3.915
H -1.407 -2.190 -0.303
H -2.296 -0.636 3.574
S 1.190 0.704 4.892
C 1.343 0.221 -3.431

**CS[C@H]1CCCC[C@@H]1C#Cc1cc[nH]n1, C12H16N2S**

Vibrational wavenumbers, cm⁻¹: 9, 35, 43, 70, 97, 133, 146, 167, 202, 216, 252, 303, 336, 347, 402, 436, 459, 488, 500, 525, 548, 634, 659, 709, 733, 762, 769, 813, 855, 869, 877, 908, 944, 953, 959, 976, 991, 1001, 1058, 1064, 1066, 1088, 1114, 1119, 1124, 1143, 1212, 1225, 1232, 1262, 1293, 1309, 1310, 1331, 1350, 1359, 1371, 1376, 1379, 1390, 1391, 1473, 1486, 1488, 1490, 1495, 1496, 1497, 1507, 1560, 2308, 3016, 3016, 3021, 3026, 3032, 3040, 3049, 3078, 3081, 3089, 3093, 3135, 3163, 3268, 3287, 3689
Zero-point energy: 163.8 kcal/mol
Entropy at 298.15 K (vibrations below 60 cm^-1 counted as 60): 515.4 J/(mol K)
Rotational constants (GHz): 0.989, 0.263, 0.218

31
C12H16N2S
H 1.906 -0.736 -0.492
H 1.084 2.399 -2.795
C -3.602 -3.138 2.400
H 0.438 1.892 3.379
H 2.649 -0.215 -2.902
H 2.476 2.932 -0.815
C 2.327 1.896 -1.117
N -3.694 -1.871 2.864
C -1.005 -1.274 0.745
H 0.465 -1.300 -2.430
C -0.082 -0.796 0.129
C -2.559 -3.148 1.507
C 1.981 1.805 -2.599
C -2.081 -1.817 1.502
H -2.186 -3.978 0.937
H -0.299 2.588 1.929
C 1.241 1.276 -0.238
H -4.348 -1.507 3.530
S 1.764 1.422 1.496
H 0.315 1.848 -0.345
C 1.727 0.363 -3.016
H 2.786 2.241 -3.193
C 0.193 1.706 2.335
C 0.979 -0.179 -0.665
N -2.782 -1.042 2.336
H 1.449 0.313 -4.070
H -4.270 -3.912 2.733
C 0.633 -0.257 -2.160
H 3.270 1.372 -0.928
H -0.464 0.844 2.266
H -0.312 0.270 -2.324